Electron affinities of radicals, computed (gas phase, 298.15 K, ±0.5 kcal/mol)

radical	anion	electron affinity (kcal/mol)
O=C1NC(=O)C(CCl)[C]1O	O=C1NC(=O)C(CCl)[C-]1O	42.6
O=C1NC(=O)C([SiH3])[C]1S	O=C1NC(=O)C([SiH3])[C-]1S	51.0
O=C1NC(=O)C(CF)[C]1CO	O=C1NC(=O)C(CF)[C-]1CO	57.9
O=C1NC(=O)C(CF)[C]1Br	O=C1NC(=O)C(CF)[C-]1Br	58.8
O=C1NC(=O)C(CO)[C]1Br	O=C1NC(=O)C(CO)[C-]1Br	61.2
O=C1NC(=O)C(CCl)[C]1CF	O=C1NC(=O)C(CCl)[C-]1CF	62.1
O=C1NC(=O)C(C2CO2)[C]1OC(F)(F)F	O=C1NC(=O)C(C2CO2)[C-]1OC(F)(F)F	62.9
[O]CC1C(=O)NC(=O)C1CF	O=C1NC(=O)C(CF)C1C[O-]	64.4
O=C1NC(=O)C(CO)[C]1CF	O=C1NC(=O)C(CO)[C-]1CF	65.7
O=C1NC(=O)C(S)[C]1[SiH3]	O=C1NC(=O)C(S)[C-]1[SiH3]	67.3
[O]CC1C(=O)NC(=O)C1Br	O=C1NC(=O)C(C[O-])C1Br	68.4
O=C1NC(=O)C(OC(F)(F)F)[C]1C1CO1	O=C1NC(=O)C(OC(F)(F)F)[C-]1C1CO1	70.0
O=C1NC(=O)C([S])C1[SiH3]	O=C1NC(=O)C([S-])C1[SiH3]	70.8
[O]C1C(=O)NC(=O)C1CCl	O=C1NC(=O)C(CCl)C1[O-]	72.1
O=C1NC(=O)C([N+](=O)[O-])[C]1Cl	O=C1NC(=O)C([N+](=O)[O-])[C-]1Cl	72.2
O=C1[N]C(=O)C(CCl)C1CF	O=C1[N-]C(=O)C(CCl)C1CF	103.7
O=C1[N]C(=O)C(CF)C1CO	O=C1[N-]C(=O)C(CF)C1CO	105.2
O=C1[N]C(=O)C(C2CO2)C1OC(F)(F)F	O=C1[N-]C(=O)C(C2CO2)C1OC(F)(F)F	106.3
O=C1[N]C(=O)C(CF)C1Br	O=C1[N-]C(=O)C(CF)C1Br	106.6
O=C1[N]C(=O)C(CO)C1Br	O=C1[N-]C(=O)C(CO)C1Br	109.9
O=C1[N]C(=O)C([N+](=O)[O-])C1Cl	O=C1[N-]C(=O)C([N+](=O)[O-])C1Cl	118.9